Isomers, calculated (isolated molecules, 298.15 K, from a machine-learned potential, ±0.015 eV):

C9H17NO

| isomer | enthalpy above the lowest of these (eV) |
| --- | --- |
| CC(=O)[C@@H]1CC[C@H](CN)CC1 | 0.012 |
| CC(=O)[C@@H]1CC[C@@H](CN)CC1 | 0.000 |

C3H6BNO3

| isomer | enthalpy above the lowest of these (eV) |
| --- | --- |
| O=[N+]([O-])BC[C@H]1CO1 | 7.346 |
| CC(=O)BC[N+](=O)[O-] | 6.904 |
| OB(O)C1=NOCC1 | 1.843 |
| O=CN1C[C@H]1B(O)O | 1.393 |
| O=C/C=N/CB(O)O | 1.191 |
| N=C(CC=O)B(O)O | 0.955 |
| N=C(C=O)CB(O)O | 0.824 |
| CC(=O)/N=C/B(O)O | 0.673 |
| N#C[C@H](O)CB(O)O | 0.653 |
| C[C@](O)(C#N)B(O)O | 0.645 |
| C=NC(=O)CB(O)O | 0.634 |
| NC(=O)/C=C\B(O)O | 0.000 |

C18H30N6

| isomer | enthalpy above the lowest of these (eV) |
| --- | --- |
| NN[C@]1(CCCc2cc3c(nn2)CCC3)CCC[C@@H]2CNCN[C@@H]21 | 0.341 |
| NN[C@]1(CCCc2cc3c(nn2)CCC3)CCC[C@H]2CNCN[C@H]21 | 0.283 |
| NN[C@]1(CCCc2cc3c(nn2)CCC3)CCC[C@@H]2CNCN[C@H]21 | 0.005 |
| NN[C@]1(CCCc2cc3c(nn2)CCC3)CCC[C@H]2CNCN[C@@H]21 | 0.000 |